# Bond dissociation enthalpy by substituent, computed (isolated molecules, 298.15 K, from a machine-learned potential, ±0.5 kcal/mol)

substituent: molecule, product, bond dissociation enthalpy (kcal/mol)
amino: N#Cc1cc(N)n[nH]1, N#CC1=CC(N)=N[N]1 + [H], 92.4
chloro: N#Cc1cc(Cl)n[nH]1, N#CC1=CC(Cl)=N[N]1 + [H], 104.9
ethyl: CCc1cc(C#N)[nH]n1, CCC1=N[N]C(C#N)=C1 + [H], 105.2
isopropyl: CC(C)c1cc(C#N)[nH]n1, CC(C)C1=N[N]C(C#N)=C1 + [H], 105.3
fluoro: N#Cc1cc(F)n[nH]1, N#CC1=CC(F)=N[N]1 + [H], 105.5
hydroxymethyl: N#Cc1cc(CO)n[nH]1, N#CC1=CC(CO)=N[N]1 + [H], 105.7
acetyl: CC(=O)c1cc(C#N)[nH]n1, CC(=O)C1=N[N]C(C#N)=C1 + [H], 109.6
methylsulfonyl: CS(=O)(=O)c1cc(C#N)[nH]n1, CS(=O)(=O)C1=N[N]C(C#N)=C1 + [H], 110.3

2-oxopropyl: CC(=O)CC(O)CC=O, CC(=O)CC(O)[CH]C=O + [H], 92.5
hydroxymethyl: O=CCC(O)CO, O=C[CH]C(O)CO + [H], 92.9
cyclobutyl: O=CCC(O)C1CCC1, O=C[CH]C(O)C1CCC1 + [H], 92.9
isopropenyl: C=C(C)C(O)CC=O, C=C(C)C(O)[CH]C=O + [H], 93.3
vinyl: C=CC(O)CC=O, C=CC(O)[CH]C=O + [H], 93.4
4-pyridyl: O=CCC(O)c1ccncc1, O=C[CH]C(O)c1ccncc1 + [H], 93.6
difluoromethyl: O=CCC(O)C(F)F, O=C[CH]C(O)C(F)F + [H], 93.6
4-cyanophenyl: N#Cc1ccc(C(O)CC=O)cc1, N#Cc1ccc(C(O)[CH]C=O)cc1 + [H], 93.7

H: CCC(C)CC, [CH2]C + C[CH]CC, 86.2
isopropyl: CCC(C)CCC(C)C, C[CH]CC + [CH2]CC(C)C, 86.6
hydroxy: CCC(C)CCO, C[CH]CC + [CH2]CO, 86.8
benzyl: CCC(C)CCCc1ccccc1, C[CH]CC + [CH2]CCc1ccccc1, 86.8
chloro: CCC(C)CCCl, C[CH]CC + [CH2]CCl, 87.1
fluoro: CCC(C)CCF, C[CH]CC + [CH2]CF, 87.4
methoxy: CCC(C)CCOC, C[CH]CC + [CH2]COC, 87.8
trifluoromethyl: CCC(C)CCC(F)(F)F, C[CH]CC + [CH2]CC(F)(F)F, 88.0